# Conformers (computed, isolated molecules, atoms numbered as in the SMILES, hydrogens last, ±0.1 kcal/mol)

## C1CC[C@H]2CSCC[C@]23CSCC[C@@H]3C1

conformer	shape	relative energy (kcal/mol)
1	differs in other angles	0.00
2	C3 on C4 axial; C10 on C9 axial; C14 on C9 equatorial; C8 on C9 equatorial; C4 on C9 axial; C15 on C14 equatorial	2.14
3	differs in other angles	3.42
4	differs in other angles	4.15
5	differs in other angles	7.53

## C1CC[C@H]2CSCC[C@@]23CSCC[C@H]3C1

conformer	shape	relative energy (kcal/mol)
1	C3 on C4 equatorial; C10 on C9 axial; C14 on C9 equatorial; C8 on C9 axial; C4 on C9 equatorial; C15 on C14 axial	0.00
2	differs in other angles	3.05
3	differs in other angles	3.56
4	differs in other angles	5.73
5	differs in other angles	6.99

## C1CC[C@H]2CSCC[C@H]2SC1

conformer	shape	relative energy (kcal/mol)
1	differs in other angles	0.00
2	C3 on C4 axial; S10 on C9 equatorial	0.61
3	C3 on C4 axial; S10 on C9 equatorial	1.78
4	differs in other angles	2.24
5	differs in other angles	2.52